## Computed deprotonation enthalpies of COC(=O)c1nc(OC(C)=O)co1 (isolated molecules, 298.15 K, machine-learned potential, ±0.6 kcal/mol)

{"ion_formed": "[CH2-]C(=O)Oc1coc(C(=O)OC)n1", "atom": "C", "deprotonation_enthalpy_kcal_per_mol": 355.5}